# Bond dissociation enthalpies, computed (isolated molecules, 298.15 K, machine-learned potential, ±0.02 eV)

## CC(C)(C)C1C=CC2=CC=CC21

bond,radicals formed,bond dissociation enthalpy (eV)
C-C,C[C](C)C + [CH]1C=CC2=CC=CC12,2.916
C-H,CC(C)(C)C1C=CC2=CC=C[C]21 + [H],3.148
C-H,CC(C)(C)[C]1C=CC2=CC=CC12 + [H],3.413
C-C,[CH3] + C[C](C)C1C=CC2=CC=CC21,3.756
C-H,[CH2]C(C)(C)C1C=CC2=CC=CC21 + [H],4.406
C-H,CC(C)(C)C1[C]=CC2=CC=CC21 + [H],4.900
C-H,CC(C)(C)C1C=[C]C2=CC=CC21 + [H],4.959
C-H,CC(C)(C)C1C=CC2=C[C]=CC21 + [H],4.966
C-H,CC(C)(C)C1C=CC2=CC=[C]C21 + [H],4.999
C-H,CC(C)(C)C1C=CC2=[C]C=CC21 + [H],5.001

## CC(C)C1C=CC2=CC=CC21

bond,radicals formed,bond dissociation enthalpy (eV)
C-C,C[CH]C + [CH]1C=CC2=CC=CC12,2.977
C-H,CC(C)C1C=CC2=CC=C[C]21 + [H],3.162
C-H,CC(C)[C]1C=CC2=CC=CC12 + [H],3.422
C-C,[CH3] + C[CH]C1C=CC2=CC=CC21,3.835
C-H,C[C](C)C1C=CC2=CC=CC21 + [H],4.187
C-H,[CH2]C(C)C1C=CC2=CC=CC21 + [H],4.413
C-H,CC(C)C1[C]=CC2=CC=CC21 + [H],4.906
C-H,CC(C)C1C=[C]C2=CC=CC21 + [H],4.958
C-H,CC(C)C1C=CC2=C[C]=CC21 + [H],4.967
C-H,CC(C)C1C=CC2=CC=[C]C21 + [H],4.996
C-H,CC(C)C1C=CC2=[C]C=CC21 + [H],5.001

## CCC1C=CC2=CC=CC21

bond,radicals formed,bond dissociation enthalpy (eV)
C-C,[CH2]C + [CH]1C=CC2=CC=CC12,3.025
C-H,CCC1C=CC2=CC=C[C]21 + [H],3.179
C-H,CC[C]1C=CC2=CC=CC12 + [H],3.427
C-C,[CH3] + [CH2]C1C=CC2=CC=CC21,3.898
C-H,C[CH]C1C=CC2=CC=CC21 + [H],4.292
C-H,[CH2]CC1C=CC2=CC=CC21 + [H],4.403
C-H,CCC1[C]=CC2=CC=CC21 + [H],4.926
C-H,CCC1C=[C]C2=CC=CC21 + [H],4.962
C-H,CCC1C=CC2=C[C]=CC21 + [H],4.966
C-H,CCC1C=CC2=CC=[C]C21 + [H],4.996
C-H,CCC1C=CC2=[C]C=CC21 + [H],5.009

## COC(=O)C1C=CC2=CC=CC21

bond,radicals formed,bond dissociation enthalpy (eV)
C-C,CO[C]=O + [CH]1C=CC2=CC=CC12,3.191
C-H,COC(=O)C1C=CC2=CC=C[C]21 + [H],3.224
C-H,COC(=O)[C]1C=CC2=CC=CC12 + [H],3.276
C-O,[CH3] + [O]C(=O)C1C=CC2=CC=CC21,3.820
C-H,[CH2]OC(=O)C1C=CC2=CC=CC21 + [H],4.313
C-O,C[O] + O=[C]C1C=CC2=CC=CC21,4.343
C-H,COC(=O)C1C=[C]C2=CC=CC21 + [H],4.970
C-H,COC(=O)C1C=CC2=C[C]=CC21 + [H],4.977
C-H,COC(=O)C1[C]=CC2=CC=CC21 + [H],4.986
C-H,COC(=O)C1C=CC2=[C]C=CC21 + [H],5.007
C-H,COC(=O)C1C=CC2=CC=[C]C21 + [H],5.015

## COC1C=CC2=CC=CC21

bond,radicals formed,bond dissociation enthalpy (eV)
C-O,C[O] + [CH]1C=CC2=CC=CC12,2.940
C-H,COC1C=CC2=CC=C[C]21 + [H],3.299
C-H,CO[C]1C=CC2=CC=CC12 + [H],3.341
C-O,[CH3] + [O]C1C=CC2=CC=CC21,3.652
C-H,[CH2]OC1C=CC2=CC=CC21 + [H],4.189
C-H,COC1C=[C]C2=CC=CC21 + [H],4.968
C-H,COC1[C]=CC2=CC=CC21 + [H],4.969
C-H,COC1C=CC2=C[C]=CC21 + [H],4.970
C-H,COC1C=CC2=CC=[C]C21 + [H],4.998
C-H,COC1C=CC2=[C]C=CC21 + [H],5.009

## CP(C)C1C=CC2=CC=CC21

bond,radicals formed,bond dissociation enthalpy (eV)
C-P,C[P]C + [CH]1C=CC2=CC=CC12,2.377
C-H,CP(C)C1C=CC2=CC=C[C]21 + [H],3.132
C-P,[CH3] + C[P]C1C=CC2=CC=CC21,3.221
C-H,CP(C)[C]1C=CC2=CC=CC12 + [H],3.432
C-H,[CH2]P(C)C1C=CC2=CC=CC21 + [H],4.201
C-H,CP(C)C1[C]=CC2=CC=CC21 + [H],4.918
C-H,CP(C)C1C=[C]C2=CC=CC21 + [H],4.957
C-H,CP(C)C1C=CC2=C[C]=CC21 + [H],4.973
C-H,CP(C)C1C=CC2=[C]C=CC21 + [H],5.004
C-H,CP(C)C1C=CC2=CC=[C]C21 + [H],5.015

## CS(=O)C1C=CC2=CC=CC21

bond,radicals formed,bond dissociation enthalpy (eV)
C-S,C[S]=O + [CH]1C=CC2=CC=CC12,1.572
C-S,[CH3] + O=[S]C1C=CC2=CC=CC21,2.395
C-H,CS(=O)C1C=CC2=CC=C[C]21 + [H],3.189
C-H,CS(=O)[C]1C=CC2=CC=CC12 + [H],3.539
C-H,[CH2]S(=O)C1C=CC2=CC=CC21 + [H],4.381
C-H,CS(=O)C1[C]=CC2=CC=CC21 + [H],4.978
C-H,CS(=O)C1C=[C]C2=CC=CC21 + [H],4.982
C-H,CS(=O)C1C=CC2=C[C]=CC21 + [H],4.991
C-H,CS(=O)C1C=CC2=CC=[C]C21 + [H],5.023
C-H,CS(=O)C1C=CC2=[C]C=CC21 + [H],5.035

## CSC1C=CC2=CC=CC21

bond,radicals formed,bond dissociation enthalpy (eV)
C-S,C[S] + [CH]1C=CC2=CC=CC12,2.378
C-H,CSC1C=CC2=CC=C[C]21 + [H],3.172
C-S,[CH3] + [S]C1C=CC2=CC=CC21,3.250
C-H,CS[C]1C=CC2=CC=CC12 + [H],3.358
C-H,[CH2]SC1C=CC2=CC=CC21 + [H],4.083
C-H,CSC1C=[C]C2=CC=CC21 + [H],4.965
C-H,CSC1C=CC2=C[C]=CC21 + [H],4.978
C-H,CSC1[C]=CC2=CC=CC21 + [H],4.981
C-H,CSC1C=CC2=[C]C=CC21 + [H],5.000
C-H,CSC1C=CC2=CC=[C]C21 + [H],5.027